**Conformers, computed (isolated molecules, atoms numbered as in the SMILES, hydrogens last, from a machine-learned potential, ±0.4 kJ/mol)**

O=C(NCS)c1cccc(O)c1:

conformer	shape	energy above the lowest (kJ/mol)
1	O1-C2-N3-C4 7°; C2-N3-C4-S5 75°; N3-C4-S5-H16 -69°; O1-C2-C6-C7 160°; C9-C10-O11-H20 -179°	0.0
2	O1-C2-N3-C4 8°; C2-N3-C4-S5 76°; N3-C4-S5-H16 -70°; O1-C2-C6-C7 -160°; C9-C10-O11-H20 179°	2.2
3	O1-C2-N3-C4 -4°; C2-N3-C4-S5 168°; N3-C4-S5-H16 -70°; O1-C2-C6-C7 24°; C9-C10-O11-H20 0°	11.1
4	O1-C2-N3-C4 4°; C2-N3-C4-S5 -169°; N3-C4-S5-H16 69°; O1-C2-C6-C7 157°; C9-C10-O11-H20 -1°	11.6
5	O1-C2-N3-C4 4°; C2-N3-C4-S5 -169°; N3-C4-S5-H16 70°; O1-C2-C6-C7 -24°; C9-C10-O11-H20 180°	12.5

CC(C)/C=C/N(C)CC(C)(C)C:

conformer	shape	energy above the lowest (kJ/mol)
1	C1-C2-C4-C5 -123°; C4-C5-N6-C7 -10°; C5-N6-C8-C9 -108°; N6-C8-C9-C10 -179°	0.0
2	C1-C2-C4-C5 122°; C4-C5-N6-C7 10°; C5-N6-C8-C9 103°; N6-C8-C9-C10 59°	0.5
3	C1-C2-C4-C5 125°; C4-C5-N6-C7 -1°; C5-N6-C8-C9 -84°; N6-C8-C9-C10 180°	2.1
4	C1-C2-C4-C5 -126°; C4-C5-N6-C7 -10°; C5-N6-C8-C9 -103°; N6-C8-C9-C10 -180°	2.3
5	C1-C2-C4-C5 2°; C4-C5-N6-C7 8°; C5-N6-C8-C9 100°; N6-C8-C9-C10 59°	2.5

C[C@@H](Br)CCN:

conformer	shape	energy above the lowest (kJ/mol)
1	C1-C2-C4-C5 171°; C2-C4-C5-N6 -63°; C4-C5-N6-H15 166°	0.0
2	C1-C2-C4-C5 62°; C2-C4-C5-N6 56°; C4-C5-N6-H15 -179°	2.9
3	C1-C2-C4-C5 -180°; C2-C4-C5-N6 -54°; C4-C5-N6-H15 67°	2.9
4	C1-C2-C4-C5 173°; C2-C4-C5-N6 -176°; C4-C5-N6-H15 177°	3.8
5	C1-C2-C4-C5 173°; C2-C4-C5-N6 -178°; C4-C5-N6-H15 -63°	4.5

16
C[C@@H](Br)CCN conformer 1, 0.0 kJ/mol
C -0.705 -1.566 -1.490
C -0.742 -0.411 -0.515
Br -2.400 -0.534 0.539
C 0.448 -0.387 0.423
C 0.549 0.877 1.261
N 0.732 2.039 0.390
H 0.178 -1.466 -2.125
H -0.644 -2.516 -0.962
H -1.588 -1.578 -2.124
H -0.833 0.544 -1.023
H 0.422 -1.267 1.069
H 1.348 -0.471 -0.198
H -0.378 1.013 1.816
H 1.353 0.755 1.994
H 0.578 2.896 0.901
H 1.682 2.073 0.044

16
C[C@@H](Br)CCN conformer 2, 2.9 kJ/mol
C 0.287 -0.352 -1.819
C 0.486 0.723 -0.776
Br 0.517 2.475 -1.666
C -0.589 0.760 0.296
C -0.662 -0.527 1.108
N 0.637 -0.823 1.710
H 1.035 -0.274 -2.605
H 0.386 -1.332 -1.352
H -0.701 -0.274 -2.272
H 1.470 0.642 -0.326
H -1.557 0.948 -0.171
H -0.392 1.599 0.967
H -0.928 -1.361 0.459
H -1.470 -0.424 1.840
H 0.596 -1.686 2.236
H 0.885 -0.096 2.369

16
C[C@@H](Br)CCN conformer 3, 2.9 kJ/mol
C 0.913 2.008 -0.276
C -0.019 0.819 -0.360
Br -0.559 0.573 -2.235
C 0.597 -0.456 0.177
C -0.290 -1.697 0.113
N -1.602 -1.587 0.735
H 1.824 1.821 -0.841
H 1.182 2.178 0.768
H 0.442 2.908 -0.665
H -0.958 1.033 0.144
H 0.856 -0.256 1.223
H 1.534 -0.651 -0.352
H 0.242 -2.523 0.586
H -0.443 -1.979 -0.928
H -2.188 -0.939 0.226
H -1.531 -1.251 1.686

16
C[C@@H](Br)CCN conformer 4, 3.8 kJ/mol
C 1.688 -0.037 1.676
C 0.886 0.573 0.548
Br 2.126 1.045 -0.907
C -0.200 -0.346 0.029
C -1.127 0.285 -0.994
N -2.182 -0.665 -1.347
H 1.023 -0.248 2.515
H 2.147 -0.971 1.355
H 2.472 0.636 2.012
H 0.468 1.534 0.843
H 0.263 -1.244 -0.388
H -0.800 -0.663 0.885
H -1.602 1.162 -0.551
H -0.543 0.630 -1.851
H -2.837 -0.236 -1.987
H -1.781 -1.454 -1.839

CC(C)N1CCO[C@@H](C)C1:

conformer	shape	energy above the lowest (kJ/mol)
1	C1-C2-N4-C5 -71°; C2 on N4 equatorial; C9 on C8 equatorial	0.0
2	C1-C2-N4-C5 180°; C2 on N4 equatorial; C9 on C8 equatorial	0.1
3	C1-C2-N4-C5 -60°; C2 on N4 axial; C9 on C8 equatorial	16.4
4	C1-C2-N4-C5 53°; C2 on N4 axial; C9 on C8 equatorial	21.6
5	C1-C2-N4-C5 -151°; C2 on N4 axial; C9 on C8 equatorial	21.6

O=C[C@@H]1C[N@]1CO:

conformer	shape	energy above the lowest (kJ/mol)
1	O1-C2-C3-C4 60°; C4-N5-C6-O7 -13°; N5-C6-O7-H14 -74°; hydrogen bond O7-H···O1 1.86 Å	0.0
2	O1-C2-C3-C4 27°; C4-N5-C6-O7 94°; N5-C6-O7-H14 51°	11.7
3	O1-C2-C3-C4 -146°; C4-N5-C6-O7 -21°; N5-C6-O7-H14 91°	12.2
4	O1-C2-C3-C4 70°; C4-N5-C6-O7 -142°; N5-C6-O7-H14 85°; hydrogen bond O7-H···O1 2.09 Å	12.6

14
O=C[C@@H]1C[N@]1CO conformer 1, 0.0 kJ/mol
O -1.057 0.478 -1.693
C 0.155 0.529 -1.646
C 1.018 0.307 -0.464
C 0.968 -1.019 0.251
N 0.565 0.189 0.917
C -0.843 0.356 1.288
O -1.756 -0.539 0.725
H 0.722 0.769 -2.561
H 1.989 0.776 -0.568
H 0.183 -1.698 -0.056
H 1.901 -1.460 0.570
H -0.880 0.191 2.362
H -1.103 1.394 1.074
H -1.861 -0.273 -0.199

14
O=C[C@@H]1C[N@]1CO conformer 2, 11.7 kJ/mol
O -2.051 -0.869 -0.200
C -1.872 0.235 0.258
C -0.625 1.033 0.097
C 0.219 0.790 -1.114
N 0.709 0.420 0.191
C 0.813 -1.004 0.485
O 2.121 -1.420 0.202
H -2.666 0.733 0.839
H -0.671 2.029 0.518
H 0.705 1.632 -1.584
H -0.115 -0.011 -1.763
H 0.564 -1.135 1.541
H 0.154 -1.621 -0.121
H 2.714 -0.812 0.651

14
O=C[C@@H]1C[N@]1CO conformer 3, 12.2 kJ/mol
O -0.294 1.723 -2.383
C -0.052 0.867 -1.563
C 0.222 1.205 -0.142
C 1.202 0.356 0.610
N -0.194 0.344 0.966
C -0.990 -0.846 0.743
O -0.496 -1.775 -0.206
H -0.013 -0.197 -1.835
H 0.168 2.264 0.071
H 1.871 0.830 1.313
H 1.593 -0.500 0.074
H -1.101 -1.330 1.712
H -1.968 -0.524 0.391
H 0.052 -2.416 0.249

14
O=C[C@@H]1C[N@]1CO conformer 4, 12.6 kJ/mol
O -0.348 -1.953 -0.376
C -0.628 -1.413 0.672
C -0.285 -0.028 1.074
C -0.967 1.116 0.386
N 0.463 0.929 0.271
C 0.943 0.524 -1.058
O 1.979 -0.399 -0.973
H -1.189 -1.967 1.445
H -0.118 0.067 2.140
H -1.305 1.957 0.974
H -1.573 0.863 -0.478
H 0.124 0.139 -1.672
H 1.343 1.426 -1.516
H 1.560 -1.261 -0.889

CCOB(O)c1ncsn1:

conformer	shape	energy above the lowest (kJ/mol)
1	C1-C2-O3-B4 -120°; C2-O3-B4-O5 0°; O3-B4-O5-H16 -180°; O3-B4-C6-N7 179°	0.0
2	C1-C2-O3-B4 87°; C2-O3-B4-O5 -180°; O3-B4-O5-H16 -179°; O3-B4-C6-N7 178°; hydrogen bond O5-H···N7 2.25 Å	5.7
3	C1-C2-O3-B4 86°; C2-O3-B4-O5 -178°; O3-B4-O5-H16 -179°; O3-B4-C6-N7 -1°; hydrogen bond O5-H···N10 2.26 Å	7.7
4	C1-C2-O3-B4 -164°; C2-O3-B4-O5 177°; O3-B4-O5-H16 -1°; O3-B4-C6-N7 -33°	15.8
5	C1-C2-O3-B4 -179°; C2-O3-B4-O5 0°; O3-B4-O5-H16 0°; O3-B4-C6-N7 0°	23.1

17
CCOB(O)c1ncsn1 conformer 1, 0.0 kJ/mol
C 2.735 0.173 1.397
C 2.072 0.709 0.150
O 0.653 0.682 0.322
B -0.139 -0.021 -0.502
O 0.342 -0.741 -1.551
C -1.700 -0.030 -0.262
N -2.477 -0.755 -1.142
C -3.730 -0.650 -0.787
S -3.921 0.323 0.597
N -2.308 0.606 0.723
H 2.423 0.747 2.267
H 2.465 -0.869 1.555
H 3.818 0.240 1.304
H 2.349 1.749 -0.019
H 2.353 0.129 -0.727
H -0.385 -1.170 -2.015
H -4.547 -1.122 -1.310

17
CCOB(O)c1ncsn1 conformer 2, 5.7 kJ/mol
C 1.572 1.896 0.430
C 0.240 1.653 1.101
O -0.802 1.536 0.134
B -1.159 0.400 -0.488
O -2.173 0.471 -1.387
C -0.511 -1.040 -0.280
N -1.067 -2.079 -0.999
C -0.421 -3.181 -0.729
S 0.841 -2.927 0.385
N 0.515 -1.320 0.505
H 1.857 1.036 -0.173
H 1.521 2.776 -0.208
H 2.344 2.054 1.183
H 0.279 0.762 1.724
H -0.034 2.502 1.725
H -2.347 -0.397 -1.762
H -0.657 -4.141 -1.161

17
CCOB(O)c1ncsn1 conformer 3, 7.7 kJ/mol
C -2.014 -1.180 0.154
C -1.175 -0.644 1.291
O 0.138 -1.201 1.252
B 1.172 -0.727 0.538
O 2.339 -1.417 0.606
C 1.166 0.574 -0.383
N 0.093 1.403 -0.609
C 0.459 2.363 -1.416
S 2.092 2.233 -1.881
N 2.308 0.874 -0.988
H -1.612 -0.851 -0.803
H -3.036 -0.813 0.239
H -2.030 -2.268 0.177
H -1.591 -0.945 2.251
H -1.127 0.442 1.254
H 3.014 -0.993 0.070
H -0.198 3.150 -1.751

17
CCOB(O)c1ncsn1 conformer 4, 15.8 kJ/mol
C -0.564 0.117 2.795
C -0.503 -0.069 1.299
O 0.859 -0.312 0.938
B 1.346 -0.228 -0.321
O 2.673 -0.414 -0.527
C 0.462 0.074 -1.598
N -0.843 -0.358 -1.695
C -1.319 0.001 -2.859
S -0.178 0.858 -3.785
N 0.974 0.737 -2.622
H 0.048 0.963 3.101
H -0.200 -0.774 3.302
H -1.592 0.299 3.107
H -1.110 -0.913 0.978
H -0.866 0.817 0.779
H 3.132 -0.576 0.300
H -2.320 -0.223 -3.193